**Conformers (calculated, isolated molecules, atoms numbered as in the SMILES, hydrogens last, ±0.4 kJ/mol)**

O=S(=O)(N[C@H]1CN[C@H]2CCCN[C@H]21)c1ccccc1:

{"conformer": "1", "shape": "O1-S2-N4-C5 -44°; S2-N4-C5-C6 154°; O1-S2-C14-C15 21°; N7 on C8 axial; C5 on C13 equatorial", "delta_e_kj_per_mol": 0.0}
{"conformer": "2", "shape": "O1-S2-N4-C5 -175°; S2-N4-C5-C6 92°; O1-S2-C14-C15 30°; N7 on C8 axial; C5 on C13 equatorial", "delta_e_kj_per_mol": 2.1}
{"conformer": "3", "shape": "O1-S2-N4-C5 167°; S2-N4-C5-C6 169°; O1-S2-C14-C15 -143°; N7 on C8 axial; C5 on C13 equatorial", "delta_e_kj_per_mol": 2.9}
{"conformer": "4", "shape": "O1-S2-N4-C5 162°; S2-N4-C5-C6 141°; O1-S2-C14-C15 -134°; N7 on C8 axial; C5 on C13 equatorial", "delta_e_kj_per_mol": 11.9}

O=S(=O)(N[C@H]1CN[C@@H]2CCCN[C@@H]21)c1ccccc1:

{"conformer": "1", "shape": "O1-S2-N4-C5 -49°; S2-N4-C5-C6 157°; O1-S2-C14-C15 -159°; N7 on C8 axial; C5 on C13 equatorial", "delta_e_kj_per_mol": 0.0}
{"conformer": "2", "shape": "O1-S2-N4-C5 51°; S2-N4-C5-C6 160°; O1-S2-C14-C15 -19°; N7 on C8 axial; C5 on C13 equatorial", "delta_e_kj_per_mol": 3.6}
{"conformer": "3", "shape": "O1-S2-N4-C5 -168°; S2-N4-C5-C6 168°; O1-S2-C14-C15 22°; N7 on C8 axial; C5 on C13 equatorial", "delta_e_kj_per_mol": 6.3}
{"conformer": "4", "shape": "O1-S2-N4-C5 28°; S2-N4-C5-C6 162°; O1-S2-C14-C15 168°; N7 on C8 axial; C5 on C13 equatorial", "delta_e_kj_per_mol": 7.3}
{"conformer": "5", "shape": "O1-S2-N4-C5 -164°; S2-N4-C5-C6 86°; O1-S2-C14-C15 -38°; N7 on C8 axial; C5 on C13 equatorial", "delta_e_kj_per_mol": 8.9}

N#Cc1nc(C(F)(F)F)c2c(c1C(=O)C[N+](=O)[O-])C[C@H](C(N)=O)O2:

{"conformer": "1", "shape": "N4-C5-C6-F7 -118°; C11-C12-C13-O14 -45°; C12-C13-C15-N16 -51°; C13-C15-N16-O17 155°; C19-C20-C21-N22 -128°", "delta_e_kj_per_mol": 0.0}
{"conformer": "2", "shape": "N4-C5-C6-F7 -118°; C11-C12-C13-O14 -41°; C12-C13-C15-N16 -51°; C13-C15-N16-O17 -23°; C19-C20-C21-N22 -127°", "delta_e_kj_per_mol": 0.0}

C=C(C)CC(=O)SCC(C)(C)C:

{"conformer": "1", "shape": "C1-C2-C4-C5 -106°; C2-C4-C5-O6 -79°; C4-C5-S7-C8 -173°; C5-S7-C8-C9 98°; S7-C8-C9-C10 -61°", "delta_e_kj_per_mol": 0.0}
{"conformer": "2", "shape": "C1-C2-C4-C5 -112°; C2-C4-C5-O6 -78°; C4-C5-S7-C8 -178°; C5-S7-C8-C9 -102°; S7-C8-C9-C10 61°", "delta_e_kj_per_mol": 2.1}
{"conformer": "3", "shape": "C1-C2-C4-C5 -117°; C2-C4-C5-O6 28°; C4-C5-S7-C8 -177°; C5-S7-C8-C9 -101°; S7-C8-C9-C10 -180°", "delta_e_kj_per_mol": 3.5}
{"conformer": "4", "shape": "C1-C2-C4-C5 106°; C2-C4-C5-O6 -75°; C4-C5-S7-C8 -178°; C5-S7-C8-C9 99°; S7-C8-C9-C10 -63°", "delta_e_kj_per_mol": 4.0}
{"conformer": "5", "shape": "C1-C2-C4-C5 -112°; C2-C4-C5-O6 -79°; C4-C5-S7-C8 -176°; C5-S7-C8-C9 178°; S7-C8-C9-C10 62°", "delta_e_kj_per_mol": 7.5}

C#CC[C@H]1CC(=O)OC1=O:

{"conformer": "1", "shape": "C2-C3-C4-C5 -53°", "delta_e_kj_per_mol": 0.0}
{"conformer": "2", "shape": "C2-C3-C4-C5 64°", "delta_e_kj_per_mol": 1.7}
{"conformer": "3", "shape": "C2-C3-C4-C5 168°", "delta_e_kj_per_mol": 12.3}

CNC(=O)[C@H](N)c1ccc(N)cc1:

{"conformer": "1", "shape": "C1-N2-C3-O4 -2°; N2-C3-C5-N6 25°; C3-C5-N6-H19 -169°; C3-C5-C7-C8 93°; C9-C10-N11-H23 -27°", "delta_e_kj_per_mol": 0.0}
{"conformer": "2", "shape": "C1-N2-C3-O4 2°; N2-C3-C5-N6 146°; C3-C5-N6-H19 158°; C3-C5-C7-C8 81°; C9-C10-N11-H23 156°", "delta_e_kj_per_mol": 0.2}
{"conformer": "3", "shape": "C1-N2-C3-O4 1°; N2-C3-C5-N6 144°; C3-C5-N6-H19 158°; C3-C5-C7-C8 82°; C9-C10-N11-H23 -157°", "delta_e_kj_per_mol": 1.0}
{"conformer": "4", "shape": "C1-N2-C3-O4 5°; N2-C3-C5-N6 172°; C3-C5-N6-H19 -89°; C3-C5-C7-C8 -128°; C9-C10-N11-H23 -156°", "delta_e_kj_per_mol": 5.7}
{"conformer": "5", "shape": "C1-N2-C3-O4 7°; N2-C3-C5-N6 -154°; C3-C5-N6-H19 -29°; C3-C5-C7-C8 59°; C9-C10-N11-H23 -157°; hydrogen bond N6-H···O4 2.18 Å", "delta_e_kj_per_mol": 5.9}